**Bond dissociation enthalpies of CC(C)(C)c1ncccc1C#N (computed, isolated molecules, 298.15 K, ±0.02 eV)**

bond  radicals formed                bond dissociation enthalpy (eV)
C-C   [CH3] + C[C](C)c1ncccc1C#N     3.278
C-C   C[C](C)C + N#Cc1[c]nccc1       4.167
C-H   [CH2]C(C)(C)c1ncccc1C#N + [H]  4.395
C-H   CC(C)(C)c1n[c]ccc1C#N + [H]    4.640
C-H   CC(C)(C)c1ncc[c]c1C#N + [H]    4.923
C-H   CC(C)(C)c1nc[c]cc1C#N + [H]    4.949
C-C   CC(C)(C)c1[c]cccn1 + [C]#N     5.640